Tautomers, computed (gas phase, 298.15 K, ±1.5 kJ/mol)

tautomer A: tautomer B, ΔH (A to B) (kJ/mol), ΔG (A to B) (kJ/mol)
O=C(C(O)CO)C1CO1: O=C(CO)C(O)C1CO1, -0.6, -1.4
OC=C(O)C(O)C1CO1: O=C(CO)C(O)C1CO1, -30.9, -30.4
O=CC(O)C(O)C1CO1: O=C(CO)C(O)C1CO1, -7.6, -7.5
OCC(O)=C(O)C1CO1: O=C(CO)C(O)C1CO1, -40.8, -38.2
O=C(CCO)C(O)CO: O=C(CO)C(O)CCO, 1.0, -0.9
OCC=C(O)C(O)CO: O=C(CO)C(O)CCO, -46.2, -45.9
OCCC(O)=C(O)CO: O=C(CO)C(O)CCO, -44.2, -41.2
OC=C(O)C(O)CCO: O=C(CO)C(O)CCO, -46.3, -46.3
OCC(O)=C(O)F: O=C(CO)C(O)F, -57.1, -57.9
OC=C(O)C(O)F: O=C(CO)C(O)F, -26.4, -27.2
O=C(F)C(O)CO: O=C(CO)C(O)F, 38.1, 36.9
O=CC(O)C(O)F: O=C(CO)C(O)F, 1.8, -1.0
OCC(O)=C(O)S: O=C(CO)C(O)S, -36.9, -36.9
O=CC(O)C(O)S: O=C(CO)C(O)S, -9.0, -11.2
OCC(O)C(O)=S: O=C(CO)C(O)S, 9.8, 6.6
O=C(S)C(O)CO: O=C(CO)C(O)S, 25.4, 23.4
[O-][N+](O)=C(O)C(O)=CO: O=C(CO)C(O)[N+](=O)[O-], -51.3, -47.0
O=CC(O)C(O)=[N+]([O-])O: O=C(CO)C(O)[N+](=O)[O-], -52.1, -51.7
O=[N+]([O-])C(O)=C(O)CO: O=C(CO)C(O)[N+](=O)[O-], -21.5, -21.9
O=[N+]([O-])C(O)C(O)=CO: O=C(CO)C(O)[N+](=O)[O-], -22.1, -21.8
O=C([SiH3])C(O)CO: O=C(CO)C(O)[SiH3], -18.0, -17.7
O=CC(O)C(O)[SiH3]: O=C(CO)C(O)[SiH3], -20.3, -21.2
OCC(O)=C(O)[SiH3]: O=C(CO)C(O)[SiH3], -29.9, -30.6
OC=C(O)C(O)[SiH3]: O=C(CO)C(O)[SiH3], -43.5, -43.6
OC=C(Br)CO: O=CC(Br)CO, -28.8, -27.7
N=C(O)C(CO)CO: NC(=O)C(CO)CO, -55.7, -58.7
NC(O)=C(CO)CO: NC(=O)C(CO)CO, -100.1, -97.5